**Calculated bonds broken and formed (isolated molecules, 298.15 K, bond dissociation enthalpies in kcal/mol, ±0.8 kcal/mol)**

CSCc1c(Oc2nnnn2B(O)O)ccc2conc12 + ClCl → Cl + CSCc1c(Oc2nnnn2B(O)O)cc(Cl)c2conc12; broken H-C in CSCc1c(Oc2nnnn2B(O)O)ccc2conc12 114.2, Cl-Cl in ClCl 57.8; formed H-Cl in Cl 103.0, C-Cl in CSCc1c(Oc2nnnn2B(O)O)cc(Cl)c2conc12 97.1; ΔH 172.0 - 200.1 = -28.1 kcal/mol